Calculated reaction thermochemistry (gas phase, 298.15 K, ±0.6 kcal/mol)

reaction: type | ΔH (kcal/mol) | ΔG (kcal/mol)
N#Cc1ncco1 + chlorine, ClCl -> N#Cc1nc(Cl)co1 + hydrogen chloride, Cl: chlorination of the aromatic ring | -25.0 | -24.5
N#Cc1ncco1 + methane, C -> hydrogen cyanide, C#N + Cc1ncco1: exchange of groups with methane | -1.9 | -2.7
N#Cc1ncco1 + nitric acid, O[N+](=O)[O-] -> N#Cc1nc([N+](=O)[O-])co1 + water, O: nitration of the aromatic ring with nitric acid | -21.3 | -20.2
N#Cc1ncco1 + chlorine, ClCl -> N#Cc1ncc(Cl)o1 + hydrogen chloride, Cl: chlorination of the aromatic ring | -24.3 | -23.9